One bond to hydrogen stretched or pressed, calculated positions (Å) and forces (eV/Å, ±0.009). Atoms in the order of the SMILES, hydrogens last

molecule,bond,relaxed length (Å),length (Å),"force on H, away from its neighbour (eV/Å)",energy above the relaxed shape (eV)
O=C(O)/C=C\C=C\C1CC1,C10–H19,1.08,1.19,-2.77,0.17

**O=C(O)/C=C\C=C\C1CC1**

atom x y z Fx Fy Fz
O1 2.01 -1.12 -1.64 -0.02 -0.03 -0.01
C2 1.24 -1.92 -2.12 0.05 0.03 0.02
O3 1.63 -2.79 -3.08 0.01 0.01 -0.01
C4 -0.18 -2.12 -1.79 -0.03 -0.01 0.00
C5 -0.84 -1.44 -0.83 0.00 -0.02 -0.02
C6 -0.32 -0.42 0.05 0.02 0.04 0.01
C7 -1.11 0.18 0.96 0.00 -0.04 0.00
C8 -0.71 1.26 1.87 -0.02 0.01 -0.07
C9 0.64 1.91 1.79 0.02 0.03 -0.04
C10 -0.56 2.67 1.32 -0.27 0.22 -2.57
H11 2.56 -2.60 -3.24 -0.03 0.00 0.01
H12 -0.69 -2.87 -2.37 0.01 0.01 0.02
H13 -1.89 -1.69 -0.70 0.00 0.00 0.01
H14 0.72 -0.15 -0.05 -0.01 -0.01 0.00
H15 -2.15 -0.14 1.02 -0.01 0.00 0.00
H16 -1.16 1.21 2.85 -0.02 0.01 0.00
H17 1.33 1.55 1.05 0.00 -0.01 0.00
H18 1.09 2.21 2.73 0.00 0.01 -0.01
H19 -0.70 2.80 0.15 0.32 -0.29 2.74
H20 -0.92 3.49 1.92 -0.03 0.04 -0.06